**Computed reaction enthalpies from bond strengths (gas phase, 298.15 K, bond dissociation enthalpies in kcal/mol, ±0.5 kcal/mol)**

COc1cnoc1 + OO (hydrogen peroxide) → Oc1cnoc1 + COO (methyl hydroperoxide); broken C-O in COc1cnoc1 104.8, O-O in OO (hydrogen peroxide) 50.1; formed C-O in Oc1cnoc1 112.4, O-O in COO (methyl hydroperoxide) 44.1; ΔH 154.9 - 156.5 = -1.6 kcal/mol